Computed enthalpies of homolysis (gas phase, 298.15 K, some bonds left out, machine-learned potential, ±0.02 eV)

C=COC(C=C)C=O

bond	radicals formed	enthalpy of homolysis (eV)
C-H	[CH]=COC(C=C)C=O + [H]	4.895
C-H	[CH]=CC(C=O)OC=C + [H]	4.860
C-H	C=[C]OC(C=C)C=O + [H]	4.794
C-H	C=[C]C(C=O)OC=C + [H]	4.782
C-O	[CH]=C + C=CC([O])C=O	4.377
C-H	C=COC([C]=O)C=C + [H]	3.904
C-C	C=CO[CH]C=O + [CH]=C	3.789
C-H	C=CO[C](C=C)C=O + [H]	3.351
C-C	C=C[CH]OC=C + [CH]=O	2.838
C-O	C=C[O] + C=C[CH]C=O	1.936

O=CC1CCCC(F)N1

bond	radicals formed	enthalpy of homolysis (eV)
C-F	O=CC1CCC[CH]N1 + [F]	5.030
C-H	O=CC1[CH]CCC(F)N1 + [H]	4.379
C-H	O=CC1CC[CH]C(F)N1 + [H]	4.364
N-H	O=CC1CCCC(F)[N]1 + [H]	4.330
C-H	O=CC1C[CH]CC(F)N1 + [H]	4.326
C-H	O=CC1CCC[C](F)N1 + [H]	4.255
C-H	O=[C]C1CCCC(F)N1 + [H]	3.911
C-C	[CH]=O + FC1CCC[CH]N1	3.378

BrC=CC=CC1CC1

bond	radicals formed	enthalpy of homolysis (eV)
C-C	[CH]=CBr + [CH]=CC1CC1	5.012
C-C	[CH]=CC=CBr + [CH]1CC1	4.830
C-H	Br[C]=CC=CC1CC1 + [H]	4.745
C-H	BrC=CC=CC1[CH]C1 + [H]	4.693
C-H	BrC=CC=[C]C1CC1 + [H]	4.652
C-H	BrC=C[C]=CC1CC1 + [H]	4.402
C-H	BrC=[C]C=CC1CC1 + [H]	4.302
C-H	BrC=CC=C[C]1CC1 + [H]	3.849
C-Br	[Br] + [CH]=CC=CC1CC1	3.570

CN(C)CC(=S)B(O)O

bond	radicals formed	enthalpy of homolysis (eV)
O-H	CN(C)CC(=S)B([O])O + [H]	4.784
C-B	CN(C)C[C]=S + O[B]O	4.344
C-H	[CH2]N(C)CC(=S)B(O)O + [H]	4.125
C-N	[CH3] + C[N]CC(=S)B(O)O	3.469
C-C	[CH2]N(C)C + OB(O)[C]=S	3.180
C-H	CN(C)[CH]C(=S)B(O)O + [H]	2.942
C-N	C[N]C + [CH2]C(=S)B(O)O	2.656

CP(C)n1cnnn1

bond	radicals formed	enthalpy of homolysis (eV)
C-H	CP(C)n1[c]nnn1 + [H]	5.247
C-H	[CH2]P(C)n1cnnn1 + [H]	4.344
N-P	C[P]C + C1=NN=N[N]1	3.992
C-P	[CH3] + C[P]n1cnnn1	3.261